Electron affinities of radicals, calculated (gas phase, 298.15 K, ±2 kJ/mol):

radical                 anion                    electron affinity (kJ/mol)
C=CC=CC(=O)B([O])O      C=CC=CC(=O)B([O-])O      311.2
NC[N]C(=O)OCBr          NC[N-]C(=O)OCBr          321.9
[CH2]S(=O)(=O)CC(O)C#N  [CH2-]S(=O)(=O)CC(O)C#N  293.0
CS(=O)(=O)[CH]C(O)C#N   CS(=O)(=O)[CH-]C(O)C#N   293.4
CS(=O)(=O)C[C](O)C#N    CS(=O)(=O)C[C-](O)C#N    183.9
CS(=O)(=O)CC([O])C#N    CS(=O)(=O)CC([O-])C#N    358.5
C[C]1CC1=O              C[C-]1CC1=O              171.2